# Calculated conformers (gas phase, atoms numbered as in the SMILES, hydrogens last, machine-learned potential, ±0.1 kcal/mol)

## N[C@@H]1NC(=O)[C@H]1B(O)O

| conformer | shape | ΔE (kcal/mol) |
| --- | --- | --- |
| 1 | H10-N1-C2-N3 -76°; C4-C6-B7-O8 148°; C6-B7-O8-H15 180°; C6-B7-O9-H16 6°; hydrogen bond O9-H···O5 2.14 Å | 0.00 |
| 2 | H10-N1-C2-N3 63°; C4-C6-B7-O8 151°; C6-B7-O8-H15 180°; C6-B7-O9-H16 4°; hydrogen bond O9-H···O5 2.16 Å | 0.17 |
| 3 | H10-N1-C2-N3 -74°; C4-C6-B7-O8 45°; C6-B7-O8-H15 -6°; C6-B7-O9-H16 180° | 4.05 |

## N[C@@H]1NC(=O)[C@@H]1OC(F)(F)F

| conformer | shape | ΔE (kcal/mol) |
| --- | --- | --- |
| 1 | H12-N1-C2-N3 66°; C4-C6-O7-C8 164°; C6-O7-C8-F9 55° | 0.00 |
| 2 | H12-N1-C2-N3 67°; C4-C6-O7-C8 104°; C6-O7-C8-F9 64° | 0.90 |
| 3 | H12-N1-C2-N3 48°; C4-C6-O7-C8 156°; C6-O7-C8-F9 54° | 0.98 |

## N[C@@H]1NC(=O)[C@@H]1Oc1ccccc1

| conformer | shape | ΔE (kcal/mol) |
| --- | --- | --- |
| 1 | H14-N1-C2-N3 71°; C4-C6-O7-C8 89°; C6-O7-C8-C9 155° | 0.00 |
| 2 | H14-N1-C2-N3 68°; C4-C6-O7-C8 -179°; C6-O7-C8-C9 5° | 0.47 |
| 3 | H14-N1-C2-N3 55°; C4-C6-O7-C8 89°; C6-O7-C8-C9 -24° | 0.92 |
| 4 | H14-N1-C2-N3 -70°; C4-C6-O7-C8 170°; C6-O7-C8-C9 -161° | 1.24 |

## N[C@@H]1NC(=O)[C@@H]1c1ccc(Cl)cc1

| conformer | shape | ΔE (kcal/mol) |
| --- | --- | --- |
| 1 | H14-N1-C2-N3 -175°; C4-C6-C7-C8 171° | 0.00 |
| 2 | H14-N1-C2-N3 50°; C4-C6-C7-C8 13° | 0.18 |

## N[C@@H]1NC(=O)[C@@H]1c1ccc(F)cc1

| conformer | shape | ΔE (kcal/mol) |
| --- | --- | --- |
| 1 | H14-N1-C2-N3 -173°; C4-C6-C7-C8 171° | 0.00 |
| 2 | H14-N1-C2-N3 50°; C4-C6-C7-C8 9° | 0.15 |

## N[C@@H]1NC(=O)[C@@H]1c1ccco1

| conformer | shape | ΔE (kcal/mol) |
| --- | --- | --- |
| 1 | H12-N1-C2-N3 -176°; C4-C6-C7-C8 1° | 0.00 |
| 2 | H12-N1-C2-N3 -175°; C4-C6-C7-C8 141° | 0.70 |
| 3 | H12-N1-C2-N3 -75°; C4-C6-C7-C8 134° | 0.98 |